Calculated conformers (isolated molecules, atoms numbered as in the SMILES, hydrogens last, ±0.1 kcal/mol)

CC[C@H]1CC[C@H](C)[C@@H](C)C1:

conformer: shape | ΔE (kcal/mol)
1: C1-C2-C3-C4 63°; C2 on C3 equatorial; C7 on C6 equatorial; C9 on C8 equatorial | 0.00
2: C1-C2-C3-C4 174°; C2 on C3 equatorial; C7 on C6 equatorial; C9 on C8 equatorial | 0.01
3: C1-C2-C3-C4 -63°; C2 on C3 equatorial; C7 on C6 equatorial; C9 on C8 equatorial | 0.86
4: C1-C2-C3-C4 178° | 5.68
5: C1-C2-C3-C4 71° | 5.85

CN(C)c1ccc2c(NN)cccc2c1[N+](=O)[O-]:

1: C1-N2-C4-C5 -35°; C7-C8-N9-N10 166°; C8-N9-N10-H28 -37°; C14-C15-N16-O17 -95° | 0.00
2: C1-N2-C4-C5 -153°; C7-C8-N9-N10 166°; C8-N9-N10-H28 -36°; C14-C15-N16-O17 64° | 0.15
3: C1-N2-C4-C5 -36°; C7-C8-N9-N10 171°; C8-N9-N10-H28 151°; C14-C15-N16-O17 82° | 1.15
4: C1-N2-C4-C5 -152°; C7-C8-N9-N10 171°; C8-N9-N10-H28 -90°; C14-C15-N16-O17 65° | 1.38
5: C1-N2-C4-C5 -37°; C7-C8-N9-N10 75°; C8-N9-N10-H28 -90°; C14-C15-N16-O17 -96° | 2.33

CN1CCCCC1:

1: C1 on N2 equatorial | 0.00
2: C1 on N2 axial | 3.48
3: differs in other angles | 6.43

C#CC[C@H](C=C)N/C=C/C(C)C:

1: C2-C3-C4-C5 -66°; C3-C4-C5-C6 -136°; C3-C4-N7-C8 -68°; C4-N7-C8-C9 -15°; C8-C9-C10-C11 -124° | 0.00
2: C2-C3-C4-C5 64°; C3-C4-C5-C6 122°; C3-C4-N7-C8 -174°; C4-N7-C8-C9 -145°; C8-C9-C10-C11 114° | 0.35
3: C2-C3-C4-C5 63°; C3-C4-C5-C6 -137°; C3-C4-N7-C8 -68°; C4-N7-C8-C9 -18°; C8-C9-C10-C11 -125° | 0.50
4: C2-C3-C4-C5 70°; C3-C4-C5-C6 -118°; C3-C4-N7-C8 -164°; C4-N7-C8-C9 9°; C8-C9-C10-C11 126° | 0.55
5: C2-C3-C4-C5 68°; C3-C4-C5-C6 3°; C3-C4-N7-C8 -67°; C4-N7-C8-C9 -18°; C8-C9-C10-C11 -1° | 0.84

C/N=C(/CB(O)O)B(O)O:

1: N2-C3-C4-B5 5°; C3-C4-B5-O6 -4°; C4-B5-O6-H16 1°; C4-B5-O7-H17 179°; N2-C3-B8-O9 -82°; hydrogen bond O6-H···N2 1.83 Å | 0.00
2: N2-C3-C4-B5 -89°; C3-C4-B5-O6 -64°; C4-B5-O6-H16 177°; C4-B5-O7-H17 -1°; N2-C3-B8-O9 -57°; hydrogen bond O10-H···O6 1.90 Å | 3.29
3: N2-C3-C4-B5 -118°; C3-C4-B5-O6 -28°; C4-B5-O6-H16 -180°; C4-B5-O7-H17 -3°; N2-C3-B8-O9 44° | 8.34
4: N2-C3-C4-B5 -118°; C3-C4-B5-O6 158°; C4-B5-O6-H16 178°; C4-B5-O7-H17 180°; N2-C3-B8-O9 -138° | 11.71

OB(O)c1cc(C(F)(F)F)nc(C(F)(F)F)n1:

1: H18-O1-B2-O3 0°; O1-B2-O3-H19 -180°; O1-B2-C4-C5 0°; C5-C6-C7-F8 -120°; N11-C12-C13-F14 -112° | 0.00
2: H18-O1-B2-O3 0°; O1-B2-O3-H19 0°; O1-B2-C4-C5 -3°; C5-C6-C7-F8 1°; N11-C12-C13-F14 4° | 7.02